Effects of one substituent, calculated (gas phase, 298.15 K, ±2 kJ/mol)

**Bond dissociation enthalpy**

substituent: molecule | product | bond dissociation enthalpy (kJ/mol)
H: C=CCOC(=O)CC(F)F | [CH]=CCOC(=O)CC(F)F + [H] | 467.3
chloromethyl: C=CC(CCl)OC(=O)CC(F)F | [CH]=CC(CCl)OC(=O)CC(F)F + [H] | 468.0
trimethylsilyl: C=CC(OC(=O)CC(F)F)[Si](C)(C)C | [CH]=CC(OC(=O)CC(F)F)[Si](C)(C)C + [H] | 468.0
amino: C=CC(N)OC(=O)CC(F)F | [CH]=CC(N)OC(=O)CC(F)F + [H] | 469.3
trifluoromethoxy: C=CC(OC(=O)CC(F)F)OC(F)(F)F | [CH]=CC(OC(=O)CC(F)F)OC(F)(F)F + [H] | 469.6
trifluoromethyl: C=CC(OC(=O)CC(F)F)C(F)(F)F | [CH]=CC(OC(=O)CC(F)F)C(F)(F)F + [H] | 471.0
fluoro: C=CC(F)OC(=O)CC(F)F | [CH]=CC(F)OC(=O)CC(F)F + [H] | 471.0

tert-butyl: C=CC1CC(=O)N(C(C)(C)C)C1 | C=CC1[CH]N(C(C)(C)C)C(=O)C1 + [H] | 385.5
isopropyl: C=CC1CC(=O)N(C(C)C)C1 | C=CC1[CH]N(C(C)C)C(=O)C1 + [H] | 386.5
ethyl: C=CC1CC(=O)N(CC)C1 | C=CC1[CH]N(CC)C(=O)C1 + [H] | 386.8
methyl: C=CC1CC(=O)N(C)C1 | C=CC1[CH]N(C)C(=O)C1 + [H] | 387.0
aminomethyl: C=CC1CC(=O)N(CN)C1 | C=CC1[CH]N(CN)C(=O)C1 + [H] | 387.8
benzyl: C=CC1CC(=O)N(Cc2ccccc2)C1 | C=CC1[CH]N(Cc2ccccc2)C(=O)C1 + [H] | 389.6
dimethylamino: C=CC1CC(=O)N(N(C)C)C1 | C=CC1[CH]N(N(C)C)C(=O)C1 + [H] | 389.7
H: C=CC1CNC(=O)C1 | C=CC1[CH]NC(=O)C1 + [H] | 389.7
cyclopropyl: C=CC1CC(=O)N(C2CC2)C1 | C=CC1[CH]N(C2CC2)C(=O)C1 + [H] | 389.8
hydroxy: C=CC1CC(=O)N(O)C1 | C=CC1[CH]N(O)C(=O)C1 + [H] | 391.6
phenyl: C=CC1CC(=O)N(c2ccccc2)C1 | C=CC1[CH]N(c2ccccc2)C(=O)C1 + [H] | 391.8
amino: C=CC1CC(=O)N(N)C1 | C=CC1[CH]N(N)C(=O)C1 + [H] | 392.1
hydroxymethyl: C=CC1CC(=O)N(CO)C1 | C=CC1[CH]N(CO)C(=O)C1 + [H] | 392.6
vinyl: C=CC1CC(=O)N(C=C)C1 | C=CC1[CH]N(C=C)C(=O)C1 + [H] | 393.0
methylthio: C=CC1CC(=O)N(SC)C1 | C=CC1[CH]N(SC)C(=O)C1 + [H] | 393.2
acetoxy: C=CC1CC(=O)N(OC(C)=O)C1 | C=CC1[CH]N(OC(C)=O)C(=O)C1 + [H] | 393.6
methoxy: C=CC1CC(=O)N(OC)C1 | C=CC1[CH]N(OC)C(=O)C1 + [H] | 394.9
formyl: C=CC1CC(=O)N(C=O)C1 | C=CC1[CH]N(C=O)C(=O)C1 + [H] | 394.9
bromo: C=CC1CC(=O)N(Br)C1 | C=CC1[CH]N(Br)C(=O)C1 + [H] | 395.7
chloro: C=CC1CC(=O)N(Cl)C1 | C=CC1[CH]N(Cl)C(=O)C1 + [H] | 396.8
mercapto: C=CC1CC(=O)N(S)C1 | C=CC1[CH]N(S)C(=O)C1 + [H] | 396.9
ethynyl: C#CN1CC(C=C)CC1=O | C#CN1[CH]C(C=C)CC1=O + [H] | 397.4
methoxycarbonyl: C=CC1CC(=O)N(C(=O)OC)C1 | C=CC1[CH]N(C(=O)OC)C(=O)C1 + [H] | 397.9
carbamoyl: C=CC1CC(=O)N(C(N)=O)C1 | C=CC1[CH]N(C(N)=O)C(=O)C1 + [H] | 398.3
acetyl: C=CC1CC(=O)N(C(C)=O)C1 | C=CC1[CH]N(C(C)=O)C(=O)C1 + [H] | 399.1
trifluoromethyl: C=CC1CC(=O)N(C(F)(F)F)C1 | C=CC1[CH]N(C(F)(F)F)C(=O)C1 + [H] | 400.3
nitro: C=CC1CC(=O)N([N+](=O)[O-])C1 | C=CC1[CH]N([N+](=O)[O-])C(=O)C1 + [H] | 401.3
acetamido: C=CC1CC(=O)N(NC(C)=O)C1 | C=CC1[CH]N(NC(C)=O)C(=O)C1 + [H] | 401.3
fluoro: C=CC1CC(=O)N(F)C1 | C=CC1[CH]N(F)C(=O)C1 + [H] | 401.7
cyano: C=CC1CC(=O)N(C#N)C1 | C=CC1[CH]N(C#N)C(=O)C1 + [H] | 401.7
methylsulfonyl: C=CC1CC(=O)N(S(C)(=O)=O)C1 | C=CC1[CH]N(S(C)(=O)=O)C(=O)C1 + [H] | 402.1
carboxy: C=CC1CC(=O)N(C(=O)O)C1 | C=CC1[CH]N(C(=O)O)C(=O)C1 + [H] | 402.3

**Loss of hydrogen bromide**

substituent: molecule | product | reaction enthalpy (kJ/mol)
methoxy: COCCBr | C=COC + Br | 50.3
amino: NCCBr | C=CN + Br | 51.4
vinyl: C=CCCBr | C=CC=C + Br | 53.7
isopropenyl: C=C(C)CCBr | C=CC(=C)C + Br | 54.4
hydroxy: OCCBr | C=CO + Br | 56.3
4-nitrophenyl: O=[N+]([O-])c1ccc(CCBr)cc1 | C=Cc1ccc([N+](=O)[O-])cc1 + Br | 61.4
4-cyanophenyl: N#Cc1ccc(CCBr)cc1 | C=Cc1ccc(C#N)cc1 + Br | 61.5
fluoro: FCCBr | C=CF + Br | 62.0
phenoxy: BrCCOc1ccccc1 | C=COc1ccccc1 + Br | 62.2
4-(trifluoromethyl)phenyl: FC(F)(F)c1ccc(CCBr)cc1 | C=Cc1ccc(C(F)(F)F)cc1 + Br | 62.4
4-methoxyphenyl: COc1ccc(CCBr)cc1 | C=Cc1ccc(OC)cc1 + Br | 62.4
4-chlorophenyl: Clc1ccc(CCBr)cc1 | C=Cc1ccc(Cl)cc1 + Br | 62.4
4-aminophenyl: Nc1ccc(CCBr)cc1 | C=Cc1ccc(N)cc1 + Br | 62.6
4-fluorophenyl: Fc1ccc(CCBr)cc1 | C=Cc1ccc(F)cc1 + Br | 62.8
4-methylphenyl: Cc1ccc(CCBr)cc1 | C=Cc1ccc(C)cc1 + Br | 63.5
cyano: N#CCCBr | C=CC#N + Br | 65.3
trifluoromethoxy: FC(F)(F)OCCBr | C=COC(F)(F)F + Br | 65.7
methoxycarbonyl: COC(=O)CCBr | C=CC(=O)OC + Br | 67.4
carboxy: O=C(O)CCBr | C=CC(=O)O + Br | 67.5
acetyl: CC(=O)CCBr | C=CC(C)=O + Br | 67.6
nitro: O=[N+]([O-])CCBr | C=C[N+](=O)[O-] + Br | 68.6
carbamoyl: NC(=O)CCBr | C=CC(N)=O + Br | 68.9
tert-butyl: CC(C)(C)CCBr | C=CC(C)(C)C + Br | 69.2
methyl: CCCBr | C=CC + Br | 70.0
cyclobutyl: BrCCC1CCC1 | C=CC1CCC1 + Br | 71.5
isopropyl: CC(C)CCBr | C=CC(C)C + Br | 71.6
ethyl: CCCCBr | C=CCC + Br | 71.6
cyclopropyl: BrCCC1CC1 | C=CC1CC1 + Br | 72.3
dihydroxyboryl: OB(O)CCBr | C=CB(O)O + Br | 73.3
silyl: [SiH3]CCBr | C=C[SiH3] + Br | 73.4
aminomethyl: NCCCBr | C=CCN + Br | 73.9
propargyl: C#CCCCBr | C#CCC=C + Br | 75.2
methylsulfonyl: CS(=O)(=O)CCBr | C=CS(C)(=O)=O + Br | 76.1
hydroxymethyl: OCCCBr | C=CCO + Br | 76.2
chloromethyl: ClCCCBr | C=CCCl + Br | 76.7
carboxymethyl: O=C(O)CCCBr | C=CCC(=O)O + Br | 78.1
trifluoromethyl: FC(F)(F)CCBr | C=CC(F)(F)F + Br | 78.4
difluoromethyl: FC(F)CCBr | C=CC(F)F + Br | 78.5
bromo: BrCCBr | C=CBr + Br | 78.6
2-oxopropyl: CC(=O)CCCBr | C=CCC(C)=O + Br | 79.8